Vibrations (calculated, isolated molecules, harmonic):

CC(C)(C)[C@]1(S(N)(=O)=O)CNCCN[C@@H]1F, C9H20FN3O2S:

Frequencies (harmonic, cm-1): 78, 94, 128, 159, 178, 206, 219, 243, 250, 261, 269, 285, 299, 311, 314, 334, 334, 349, 366, 376, 418, 424, 431, 467, 497, 504, 554, 560, 578, 622, 709, 743, 774, 811, 826, 854, 894, 905, 931, 950, 954, 957, 969, 974, 1004, 1044, 1057, 1081, 1097, 1130, 1146, 1157, 1187, 1212, 1232, 1245, 1252, 1269, 1279, 1300, 1331, 1361, 1375, 1390, 1395, 1405, 1409, 1423, 1436, 1442, 1480, 1488, 1496, 1500, 1508, 1513, 1520, 1523, 1525, 1531, 1538, 1603, 2980, 3033, 3043, 3046, 3051, 3053, 3063, 3094, 3107, 3109, 3118, 3124, 3130, 3149, 3157, 3158, 3434, 3559, 3568, 3604
Zero-point energy: 818.4 kJ/mol
Entropy at 298.15 K (vibrations below 60 cm^-1 counted as 60): 512.0 J/(mol K)
Rotational constants (GHz): 0.636, 0.526, 0.413

C1C[C@H]2CNC[C@H]2CSCS1, C8H15NS2:

Frequencies (harmonic, cm-1): 86, 100, 141, 163, 203, 219, 240, 286, 314, 361, 366, 440, 486, 636, 645, 677, 715, 750, 774, 781, 792, 835, 848, 884, 929, 944, 962, 980, 1025, 1057, 1077, 1094, 1127, 1150, 1167, 1177, 1181, 1228, 1234, 1250, 1261, 1277, 1288, 1321, 1332, 1342, 1355, 1368, 1396, 1413, 1446, 1457, 1459, 1463, 1490, 1513, 1525, 3013, 3026, 3032, 3038, 3039, 3044, 3058, 3067, 3072, 3076, 3093, 3095, 3099, 3130, 3555
Zero-point energy: 594.9 kJ/mol
Entropy at 298.15 K (vibrations below 60 cm^-1 counted as 60): 426.1 J/(mol K)
Rotational constants (GHz): 1.289, 0.661, 0.499

C#CCCNC(=O)[C@H](N)C=C, C8H12N2O:

Frequencies (harmonic, cm-1): 31, 36, 61, 75, 122, 156, 218, 241, 283, 309, 342, 344, 384, 424, 510, 566, 616, 640, 649, 652, 683, 798, 822, 873, 883, 928, 946, 950, 1015, 1025, 1083, 1090, 1109, 1147, 1230, 1243, 1281, 1303, 1313, 1341, 1350, 1369, 1403, 1463, 1482, 1484, 1558, 1657, 1694, 1746, 2172, 3041, 3056, 3074, 3105, 3133, 3148, 3160, 3243, 3463, 3500, 3590, 3603
Zero-point energy: 503.7 kJ/mol
Entropy at 298.15 K (vibrations below 60 cm^-1 counted as 60): 461.6 J/(mol K)
Rotational constants (GHz): 2.178, 0.597, 0.518

C=C[C@H](OC/C=C/COC)c1ccc(C)cc1, C15H20O2:

Frequencies (harmonic, cm-1): 23, 33, 40, 56, 65, 75, 88, 116, 150, 164, 172, 203, 214, 229, 255, 316, 318, 358, 365, 394, 410, 426, 492, 523, 552, 597, 646, 648, 671, 730, 776, 796, 825, 856, 874, 891, 945, 950, 960, 977, 988, 994, 1003, 1009, 1017, 1027, 1040, 1059, 1064, 1100, 1122, 1130, 1157, 1173, 1186, 1197, 1223, 1232, 1242, 1265, 1280, 1310, 1317, 1325, 1326, 1332, 1343, 1384, 1400, 1412, 1417, 1440, 1442, 1476, 1494, 1496, 1496, 1498, 1502, 1515, 1552, 1624, 1662, 1690, 1725, 2976, 2980, 3002, 3003, 3035, 3063, 3087, 3089, 3101, 3127, 3128, 3140, 3153, 3158, 3167, 3168, 3170, 3178, 3198, 3256
Zero-point energy: 831.7 kJ/mol
Entropy at 298.15 K (vibrations below 60 cm^-1 counted as 60): 577.8 J/(mol K)
Rotational constants (GHz): 0.489, 0.428, 0.260

C[P@](c1nnc[nH]1)[C@@H](O)B(O)O, C4H9BN3O3P:

Frequencies (harmonic, cm-1): 36, 58, 62, 108, 138, 171, 182, 198, 257, 292, 304, 354, 424, 460, 496, 548, 553, 613, 672, 679, 704, 708, 722, 764, 839, 844, 915, 918, 963, 1007, 1026, 1046, 1066, 1083, 1110, 1135, 1207, 1269, 1318, 1328, 1366, 1398, 1449, 1464, 1471, 1478, 1490, 1538, 2996, 3036, 3125, 3142, 3280, 3618, 3667, 3783, 3852
Zero-point energy: 411.1 kJ/mol
Entropy at 298.15 K (vibrations below 60 cm^-1 counted as 60): 468.2 J/(mol K)
Rotational constants (GHz): 1.790, 0.491, 0.409